**Conformers (calculated, gas phase, atoms numbered as in the SMILES, hydrogens last, ±0.1 kcal/mol)**

CC#C[C@H]1C=C[C@@H](C(N)=O)C=C1

conformer  shape                               ΔE (kcal/mol)
1          C6-C7-C8-N9 79°; C7-C8-N9-H20 -9°   0.00
2          C6-C7-C8-N9 -72°; C7-C8-N9-H20 -7°  3.39
3          C6-C7-C8-N9 -165°; C7-C8-N9-H20 9°  3.39

CC#C[C@H]1C=C[C@H](C(N)=O)C=C1

conformer  shape                              ΔE (kcal/mol)
1          C6-C7-C8-N9 -99°; C7-C8-N9-H20 5°  0.00
2          C6-C7-C8-N9 84°; C7-C8-N9-H20 13°  2.31

OC#Cc1cccc(O)c1

conformer  shape              ΔE (kcal/mol)
1          C7-C8-O9-H15 180°  0.00
2          C7-C8-O9-H15 0°    0.10

CC(C)(C)/C=C/C=C/C(F)(F)F

conformer  shape                                                  ΔE (kcal/mol)
1          C1-C2-C5-C6 121°; C5-C6-C7-C8 180°; C7-C8-C9-F10 121°  0.00
2          C1-C2-C5-C6 124°; C5-C6-C7-C8 36°; C7-C8-C9-F10 -118°  3.04

CC(C)(C)/C=C/C=C\C(F)(F)F

conformer  shape                                                ΔE (kcal/mol)
1          C1-C2-C5-C6 0°; C5-C6-C7-C8 180°; C7-C8-C9-F10 0°    0.00
2          C1-C2-C5-C6 122°; C5-C6-C7-C8 45°; C7-C8-C9-F10 37°  3.61

CC(C)(C)/C=C\C=C/C(F)(F)F

conformer  shape                                                    ΔE (kcal/mol)
1          C1-C2-C5-C6 -179°; C5-C6-C7-C8 179°; C7-C8-C9-F10 -179°  0.00
2          C1-C2-C5-C6 -1°; C5-C6-C7-C8 -179°; C7-C8-C9-F10 59°     0.24
3          C1-C2-C5-C6 -180°; C5-C6-C7-C8 180°; C7-C8-C9-F10 121°   0.75